# Calculated enthalpies of isomers (isolated molecules, 298.15 K, machine-learned potential, ±0.3 kcal/mol)

## C5H8O3S

isomer: enthalpy above the lowest of these (kcal/mol)
CO[C@@H]1C[C@H](S)C(=O)O1: 0.8
CO[C@@H]1C[C@@H](S)C(=O)O1: 0.0

## C4H4ClN

Clc1ccc[nH]1: 0.1
Clc1cc[nH]c1: 0.0

## C15H23BrO6

COC(=O)[C@@H]1[C@H]2[C@@H](Br)[C@@H](OC)CCC[C@]2(OC)C[C@@H]1C(=O)O: 2.6
COC(=O)[C@@H]1[C@@H]2[C@@H](Br)[C@H](OC)CCC[C@@]2(OC)C[C@@H]1C(=O)O: 2.5
COC(=O)[C@@H]1[C@@H]2[C@@H](Br)[C@H](OC)CCC[C@]2(OC)C[C@H]1C(=O)O: 0.9
COC(=O)[C@@H]1[C@@H]2[C@@H](Br)[C@@H](OC)CCC[C@@]2(OC)C[C@@H]1C(=O)O: 0.0